Geometry, calculated (gas phase, Å, at the energy minimum)

18
C8H9N
H 2.1875 1.2097 0.0464
H 0.1859 0.6091 2.9765
C 1.3456 1.1145 -0.6315
C 0.3224 0.1248 -0.2664
H 2.1138 2.5625 -1.9573
N 0.6489 0.6483 2.0836
H 0.4760 1.8390 -2.4156
C -0.3237 -0.6420 -1.2385
C -1.2722 -1.5960 -0.8993
H -2.3131 -2.5415 0.7261
C -1.5818 -1.7981 0.4419
H 0.8610 1.5992 1.8300
C -0.9545 -1.0454 1.4234
H -0.0466 -0.4998 -2.2743
H -1.7507 -2.1853 -1.6676
H -1.2034 -1.1974 2.4662
C -0.0054 -0.0800 1.0844
C 1.3103 1.8783 -1.7279

Structure: C=Cc1ccccc1N

17
C8H8S
H -3.0108 0.6593 0.3113
H -1.4994 -1.9667 0.7661
S 0.5642 -2.5666 -0.7471
H -1.0860 1.6957 0.9485
C -0.2631 1.1877 0.4648
C 0.8886 1.8899 0.1481
C 1.8720 -0.1367 -0.6961
H 2.8700 1.7537 -0.6793
H 2.7049 -0.6526 -1.1542
H -3.6933 -0.9742 0.8351
C -1.6115 -0.9127 0.5379
H 0.9567 2.9459 0.3664
C -0.3814 -0.1819 0.2039
C -2.8351 -0.3768 0.5665
C 1.9621 1.2217 -0.4335
H 1.8514 -2.7424 -1.0588
C 0.7107 -0.8434 -0.3798

Structure: C=Cc1ccccc1S